Bond dissociation enthalpies, computed (gas phase, 298.15 K, machine-learned potential, ±2 kJ/mol)

CC(F)CCCc1ccccc1:

| bond | radicals formed | bond dissociation enthalpy (kJ/mol) |
| --- | --- | --- |
| C-C | [CH2]CC(C)F + [CH2]c1ccccc1 | 325.0 |
| C-H | CC(F)CC[CH]c1ccccc1 + [H] | 366.2 |
| C-C | [CH2]C(C)F + [CH2]Cc1ccccc1 | 382.3 |
| C-C | C[CH]F + [CH2]CCc1ccccc1 | 383.1 |
| C-C | [CH3] + F[CH]CCCc1ccccc1 | 386.0 |
| C-H | C[C](F)CCCc1ccccc1 + [H] | 409.0 |
| C-H | CC(F)C[CH]Cc1ccccc1 + [H] | 415.5 |
| C-H | CC(F)[CH]CCc1ccccc1 + [H] | 417.6 |
| C-C | [CH2]CCC(C)F + [c]1ccccc1 | 431.1 |
| C-H | [CH2]C(F)CCCc1ccccc1 + [H] | 432.0 |
| C-H | CC(F)CCCc1[c]cccc1 + [H] | 470.4 |
| C-H | CC(F)CCCc1c[c]ccc1 + [H] | 470.5 |
| C-H | CC(F)CCCc1cc[c]cc1 + [H] | 472.4 |
| C-F | C[CH]CCCc1ccccc1 + [F] | 481.9 |

O=C(NCF)OCC(F)(F)F:

| bond | radicals formed | bond dissociation enthalpy (kJ/mol) |
| --- | --- | --- |
| C-O | [O]C(=O)NCF + [CH2]C(F)(F)F | 372.2 |
| C-C | [CH2]OC(=O)NCF + F[C](F)F | 403.7 |
| C-H | O=C(NCF)O[CH]C(F)(F)F + [H] | 418.6 |
| C-H | O=C(N[CH]F)OCC(F)(F)F + [H] | 419.2 |
| C-O | O=[C]NCF + [O]CC(F)(F)F | 420.5 |
| C-N | [NH]C(=O)OCC(F)(F)F + [CH2]F | 430.6 |
| C-N | O=[C]OCC(F)(F)F + [NH]CF | 430.7 |
| C-F | [CH2]NC(=O)OCC(F)(F)F + [F] | 461.3 |
| N-H | O=C([N]CF)OCC(F)(F)F + [H] | 467.2 |
| C-F | O=C(NCF)OC[C](F)F + [F] | 530.9 |

NCc1ccncc1C(=O)O:

| bond | radicals formed | bond dissociation enthalpy (kJ/mol) |
| --- | --- | --- |
| C-N | [NH2] + [CH2]c1ccncc1C(=O)O | 314.5 |
| C-H | N[CH]c1ccncc1C(=O)O + [H] | 322.7 |
| C-C | [CH2]N + O=C(O)c1[c]ccnc1 | 403.1 |
| N-H | [NH]Cc1ccncc1C(=O)O + [H] | 418.2 |
| C-C | NCc1[c]cncc1 + O=[C]O | 443.5 |
| C-H | NCc1c[c]ncc1C(=O)O + [H] | 450.3 |
| C-H | NCc1ccn[c]c1C(=O)O + [H] | 452.7 |
| C-O | NCc1ccncc1[C]=O + [OH] | 456.5 |
| O-H | NCc1ccncc1C([O])=O + [H] | 460.8 |
| C-H | NCc1[c]cncc1C(=O)O + [H] | 473.0 |

NCc1ccco1:

| bond | radicals formed | bond dissociation enthalpy (kJ/mol) |
| --- | --- | --- |
| C-N | [NH2] + [CH2]c1ccco1 | 294.2 |
| C-H | N[CH]c1ccco1 + [H] | 331.8 |
| N-H | [NH]Cc1ccco1 + [H] | 425.3 |
| C-C | [CH2]N + [c]1ccco1 | 438.0 |
| C-H | NCc1cc[c]o1 + [H] | 500.7 |
| C-H | NCc1c[c]co1 + [H] | 500.9 |
| C-H | NCc1[c]cco1 + [H] | 501.5 |

CS(=O)(=O)c1cccc(S)c1O:

| bond | radicals formed | bond dissociation enthalpy (kJ/mol) |
| --- | --- | --- |
| C-S | [CH3] + O=[S](=O)c1cccc(S)c1O | 306.8 |
| S-H | CS(=O)(=O)c1cccc([S])c1O + [H] | 339.1 |
| C-S | C[S](=O)=O + Oc1[c]cccc1S | 364.7 |
| O-H | CS(=O)(=O)c1cccc(S)c1[O] + [H] | 368.1 |
| C-S | CS(=O)(=O)c1ccc[c]c1O + [SH] | 379.8 |
| C-H | [CH2]S(=O)(=O)c1cccc(S)c1O + [H] | 436.6 |
| C-H | CS(=O)(=O)c1cc[c]c(S)c1O + [H] | 474.0 |
| C-H | CS(=O)(=O)c1c[c]cc(S)c1O + [H] | 477.6 |
| C-H | CS(=O)(=O)c1[c]ccc(S)c1O + [H] | 480.1 |
| C-O | CS(=O)(=O)c1[c]c(S)ccc1 + [OH] | 495.7 |

CC1CC(=O)N(C(=O)O)C1:

| bond | radicals formed | bond dissociation enthalpy (kJ/mol) |
| --- | --- | --- |
| C-C | [CH3] + O=C(O)N1C[CH]CC1=O | 369.9 |
| C-H | CC1[CH]C(=O)N(C(=O)O)C1 + [H] | 396.4 |
| C-H | CC1[CH]N(C(=O)O)C(=O)C1 + [H] | 402.1 |
| C-H | C[C]1CC(=O)N(C(=O)O)C1 + [H] | 402.9 |
| C-H | [CH2]C1CC(=O)N(C(=O)O)C1 + [H] | 429.1 |
| C-N | CC1C[N]C(=O)C1 + O=[C]O | 448.6 |
| C-O | CC1CC(=O)N([C]=O)C1 + [OH] | 476.6 |
| O-H | CC1CC(=O)N(C([O])=O)C1 + [H] | 482.2 |

NC(=O)C1c2c(N)cccc2CC1C=Nc1nnncc1O:

| bond | radicals formed | bond dissociation enthalpy (kJ/mol) |
| --- | --- | --- |
| C-C | N[C]=O + Nc1cccc2c1[CH]C(C=Nc1nnncc1O)C2 | 323.9 |
| C-H | NC(=O)C1[C](C=Nc2nnncc2O)Cc2cccc(N)c21 + [H] | 334.0 |
| C-H | NC(=O)[C]1c2c(N)cccc2CC1C=Nc1nnncc1O + [H] | 336.8 |
| C-H | NC(=O)C1c2c(N)cccc2[CH]C1C=Nc1nnncc1O + [H] | 369.2 |
| N-H | [NH]c1cccc2c1C(C(N)=O)C(C=Nc1nnncc1O)C2 + [H] | 370.6 |
| C-N | [N]=CC1Cc2cccc(N)c2C1C(N)=O + Oc1[c]nnnc1 | 389.8 |
| C-C | NC(=O)C1[CH]Cc2cccc(N)c21 + [CH]=Nc1nnncc1O | 396.0 |
| O-H | NC(=O)C1c2c(N)cccc2CC1C=Nc1nnncc1[O] + [H] | 405.1 |
| C-H | NC(=O)C1c2c(N)cccc2CC1[C]=Nc1nnncc1O + [H] | 417.2 |
| C-N | [NH2] + Nc1cccc2c1C([C]=O)C(C=Nc1nnncc1O)C2 | 420.8 |
| C-N | NC(=O)C1c2[c]cccc2CC1C=Nc1nnncc1O + [NH2] | 440.7 |
| C-H | NC(=O)C1c2c(N)cccc2CC1C=Nc1nnn[c]c1O + [H] | 454.4 |
| C-H | NC(=O)C1c2c(N)c[c]cc2CC1C=Nc1nnncc1O + [H] | 472.4 |
| N-H | [NH]C(=O)C1c2c(N)cccc2CC1C=Nc1nnncc1O + [H] | 474.5 |
| C-H | NC(=O)C1c2c(N)[c]ccc2CC1C=Nc1nnncc1O + [H] | 476.2 |
| C-H | NC(=O)C1c2c([c]ccc2N)CC1C=Nc1nnncc1O + [H] | 478.0 |
| C-O | NC(=O)C1c2c(N)cccc2CC1C=Nc1[c]cnnn1 + [OH] | 484.1 |

N#CC1CCCC1=O:

| bond | radicals formed | bond dissociation enthalpy (kJ/mol) |
| --- | --- | --- |
| C-H | N#C[C]1CCCC1=O + [H] | 359.3 |
| C-H | N#CC1CC[CH]C1=O + [H] | 383.3 |
| C-H | N#CC1C[CH]CC1=O + [H] | 416.1 |
| C-H | N#CC1[CH]CCC1=O + [H] | 419.6 |
| C-C | [C]#N + O=C1[CH]CCC1 | 456.8 |